## Proton affinity by substituent (calculated, isolated molecules, 298.15 K, from a machine-learned potential, ±2 kJ/mol)

substituent	molecule	product	proton affinity (kJ/mol)
methoxycarbonyl	COC(=O)COC(=N)CCC#N	COC(=O)COC(=[NH2+])CCC#N	924.2
ethynyl	C#CCOC(=N)CCC#N	C#CCOC(=[NH2+])CCC#N	924.6
H	COC(=N)CCC#N	COC(=[NH2+])CCC#N	920.5
tert-butyl	CC(C)(C)COC(=N)CCC#N	CC(C)(C)COC(=[NH2+])CCC#N	938.7
2-hydroxyethyl	N#CCCC(=N)OCCCO	N#CCCC(=[NH2+])OCCCO	958.0
carboxy	N#CCCC(=N)OCC(=O)O	N#CCCC(=[NH2+])OCC(=O)O	914.2
dihydroxyboryl	N#CCCC(=N)OCB(O)O	N#CCCC(=[NH2+])OCB(O)O	927.3
acetamido	CC(=O)NCOC(=N)CCC#N	CC(=O)NCOC(=[NH2+])CCC#N	959.1